Reaction enthalpies from bond strengths (calculated, isolated molecules, 298.15 K, bond dissociation enthalpies in kcal/mol, ±0.6 kcal/mol):

CC(=N)OCc1ccc([N+](=O)[O-])cc1 + CCl → C + N=C(CCl)OCc1ccc([N+](=O)[O-])cc1: ΔH -1.6 kcal/mol
  broken: H-C in CC(=N)OCc1ccc([N+](=O)[O-])cc1 96.3, C-Cl in CCl 83.6
  formed: H-C in C 104.7, C-Cl in N=C(CCl)OCc1ccc([N+](=O)[O-])cc1 76.8